Enthalpies of isomers, calculated (gas phase, 298.15 K, ±0.2 kcal/mol)

**C5H8N2O4**

isomer: enthalpy above the lowest of these (kcal/mol)
NCC(=O)/C=C/[C@@H](O)[N+](=O)[O-]: 0.0
NCC(=O)/C=C\[C@@H](O)[N+](=O)[O-]: 0.8

**C10H11Cl**

Cc1ccc(C/C=C\Cl)cc1: 0.0
Cc1ccc(C/C=C/Cl)cc1: 0.4

**C7H9NO5S**

COC(=O)[C@@H]1C(=O)NC(=O)[C@H]1[S@](C)=O: 0.0
COC(=O)[C@@H]1C(=O)NC(=O)[C@H]1[S@@](C)=O: 0.6
COC(=O)[C@@H]1C(=O)NC(=O)[C@@H]1[S@@](C)=O: 2.6
COC(=O)[C@@H]1C(=O)NC(=O)[C@@H]1[S@](C)=O: 4.2

**C9H16N2O2**

CC(=O)N[C@@H]1CCC[C@H]1NC(C)=O: 0.0
CC(=O)N[C@H]1CCC[C@H]1NC(C)=O: 0.8